**Electron affinities of radicals, computed (isolated molecules, 298.15 K, machine-learned potential, ±0.5 kcal/mol)**

radical	anion	electron affinity (kcal/mol)
C=CC[N]C(=O)NCC	C=CC[N-]C(=O)NCC	56.9
C=CCNC(=O)[N]CC	C=CCNC(=O)[N-]CC	55.8
CC#CC1C=CCCC1[NH]	CC#CC1C=CCCC1[NH-]	22.6